**Electron affinities of radicals, computed (isolated molecules, 298.15 K, from a machine-learned potential, ±0.5 kcal/mol)**

radical,anion,electron affinity (kcal/mol)
[CH2]S(=O)C(C)=C=O,[CH2-]S(=O)C(C)=C=O,48.3
[NH]CC#Cc1nnsn1,[NH-]CC#Cc1nnsn1,34.5
C=CC(CC)OC(=O)[CH]SC,C=CC(CC)OC(=O)[CH-]SC,45.5
Cc1nc(C[O])cs1,Cc1nc(C[O-])cs1,49.4
[O]C(=O)c1cccc(C(=O)CBr)c1,O=C([O-])c1cccc(C(=O)CBr)c1,92.5
O=C(O)c1cccc(C(=O)[CH]Br)c1,O=C(O)c1cccc(C(=O)[CH-]Br)c1,59.3